**Geometry and vibrations (calculated, isolated molecules, Å, at the energy minimum)**

C=C[C@H](N/C=C/NC(C)=O)[Si](C)(C)C, C10H20N2OSi

Harmonic vibrations (cm^-1): 24, 33, 41, 48, 57, 78, 101, 123, 129, 147, 158, 164, 174, 186, 196, 206, 227, 254, 296, 326, 332, 360, 425, 465, 501, 556, 609, 621, 642, 652, 680, 694, 701, 714, 749, 771, 803, 831, 864, 866, 882, 925, 933, 953, 974, 1006, 1028, 1057, 1074, 1134, 1197, 1216, 1233, 1268, 1287, 1288, 1295, 1299, 1302, 1319, 1331, 1406, 1454, 1457, 1461, 1462, 1467, 1468, 1476, 1479, 1483, 1499, 1553, 1679, 1741, 1747, 2937, 3024, 3029, 3029, 3055, 3105, 3108, 3111, 3112, 3116, 3117, 3134, 3139, 3148, 3155, 3162, 3215, 3235, 3548, 3654
Zero-point energy: 179.8 kcal/mol
Entropy at 298.15 K (vibrations below 60 cm^-1 counted as 60): 604.8 J/(mol K)
Rotational constants (GHz): 1.165, 0.215, 0.195

34
C=C[C@H](N/C=C/NC(C)=O)[Si](C)(C)C C10H20N2OSi
C 2.055 -0.121 2.504
C 0.824 0.108 2.043
C 0.173 -0.646 0.928
N -0.494 0.285 0.010
C 0.351 1.137 -0.714
C 0.202 1.426 -2.011
N 0.986 2.381 -2.674
C 0.830 2.658 -4.001
C 1.720 3.751 -4.538
O 0.016 2.079 -4.698
Si -1.101 -1.862 1.650
C -2.099 -2.567 0.234
C -0.167 -3.221 2.520
C -2.222 -0.958 2.834
H 2.695 -0.865 2.048
H 2.447 0.424 3.350
H 0.207 0.871 2.508
H 0.945 -1.242 0.415
H -1.149 -0.185 -0.599
H 1.130 1.602 -0.121
H -0.548 0.973 -2.642
H 1.671 2.895 -2.151
H 1.113 4.640 -4.702
H 2.116 3.435 -5.498
H 2.540 4.002 -3.869
H -1.455 -3.000 -0.533
H -2.759 -3.357 0.595
H -2.731 -1.813 -0.238
H 0.449 -3.789 1.821
H 0.488 -2.810 3.289
H -0.854 -3.917 3.001
H -2.679 -0.095 2.349
H -1.675 -0.605 3.708
H -3.023 -1.612 3.183

C=C[C@H](N/C=C/O)C(=O)O, C6H9NO3

Harmonic vibrations (cm^-1): 64, 85, 96, 131, 137, 179, 213, 258, 285, 350, 384, 470, 562, 590, 654, 674, 732, 758, 773, 815, 909, 920, 946, 996, 1004, 1028, 1112, 1173, 1190, 1219, 1262, 1301, 1328, 1356, 1364, 1394, 1398, 1458, 1484, 1691, 1756, 1842, 3016, 3157, 3186, 3188, 3203, 3248, 3558, 3625, 3882
Zero-point energy: 94.9 kcal/mol
Entropy at 298.15 K (vibrations below 60 cm^-1 counted as 60): 427.9 J/(mol K)
Rotational constants (GHz): 1.960, 0.899, 0.722

19
C=C[C@H](N/C=C/O)C(=O)O C6H9NO3
C -1.451 -2.104 -1.352
C -0.479 -2.004 -0.449
C 0.054 -0.718 0.123
N -0.786 0.415 -0.195
C -0.570 1.591 0.563
C 0.484 1.824 1.346
O 0.595 3.033 1.985
C 1.456 -0.522 -0.474
O 2.433 -1.046 -0.017
O 1.485 0.239 -1.570
H -1.956 -1.240 -1.762
H -1.760 -3.072 -1.717
H 0.025 -2.892 -0.090
H 0.199 -0.842 1.201
H -1.762 0.156 -0.192
H -1.311 2.366 0.424
H 1.278 1.110 1.518
H 1.482 3.115 2.337
H 0.585 0.591 -1.680